Calculated conformers (gas phase, atoms numbered as in the SMILES, hydrogens last, ±0.4 kJ/mol)

NS(=O)(=O)CC(=O)Nc1cncc(CC#Cc2ccccc2)c1

conformer: shape | relative energy (kJ/mol)
1: H24-N1-S2-O3 -177°; N1-S2-C5-C6 52°; S2-C5-C6-O7 -126°; C5-C6-N8-C9 -178°; C6-N8-C9-C10 174°; hydrogen bond N8-H···O3 2.06 Å | 0.0
2: H24-N1-S2-O3 -5°; N1-S2-C5-C6 54°; S2-C5-C6-O7 -134°; C5-C6-N8-C9 -180°; C6-N8-C9-C10 175°; hydrogen bond N8-H···O3 2.03 Å | 4.1
3: H24-N1-S2-O3 5°; N1-S2-C5-C6 -55°; S2-C5-C6-O7 133°; C5-C6-N8-C9 179°; C6-N8-C9-C10 -171°; hydrogen bond N8-H···O3 2.02 Å | 5.6
4: H24-N1-S2-O3 1°; N1-S2-C5-C6 -179°; S2-C5-C6-O7 -139°; C5-C6-N8-C9 178°; C6-N8-C9-C10 -179°; hydrogen bond N8-H···O3 2.03 Å | 9.3
5: H24-N1-S2-O3 4°; N1-S2-C5-C6 -55°; S2-C5-C6-O7 133°; C5-C6-N8-C9 -180°; C6-N8-C9-C10 2°; hydrogen bond N8-H···O3 2.02 Å | 10.2

CC[C@H]1C[C@H]2C[C@H]2[C@H](OC(F)(F)F)O1

1: C1-C2-C3-C4 174°; C7-C8-O9-C10 151°; C8-O9-C10-F11 179° | 0.0
2: C1-C2-C3-C4 61°; C7-C8-O9-C10 153°; C8-O9-C10-F11 179° | 2.7
3: C1-C2-C3-C4 -64°; C7-C8-O9-C10 153°; C8-O9-C10-F11 60° | 5.0

CC[C@H]1C[C@H]2C[C@H]2[C@@H](OC(F)(F)F)O1

1: C1-C2-C3-C4 175°; C7-C8-O9-C10 -148°; C8-O9-C10-F11 66° | 0.0
2: C1-C2-C3-C4 60°; C7-C8-O9-C10 -149°; C8-O9-C10-F11 65° | 2.8
3: C1-C2-C3-C4 -67°; C7-C8-O9-C10 -149°; C8-O9-C10-F11 -56° | 4.8